**Reaction enthalpies from bond strengths, computed (gas phase, 298.15 K, bond dissociation enthalpies in kJ/mol, ±1.9 kJ/mol)**

CSC(=O)CCC(C)=O + S (hydrogen sulfide) → CSC(=O)CS + CC(C)=O (acetone)
Broken: C-C in CSC(=O)CCC(C)=O 337, S-H in S (hydrogen sulfide) 380
Formed: C-S in CSC(=O)CS 286, C-H in CC(C)=O (acetone) 403
ΔH = 717 - 689 = 28 kJ/mol

CSC(=O)CN + ClCl (chlorine) → Cl (hydrogen chloride) + NCC(=O)SCCl
Broken: H-C in CSC(=O)CN 400, Cl-Cl in ClCl (chlorine) 242
Formed: H-Cl in Cl (hydrogen chloride) 431, C-Cl in NCC(=O)SCCl 317
ΔH = 642 - 748 = -106 kJ/mol

CSC(C)=O + BrBr (bromine) → Br (hydrogen bromide) + CC(=O)SCBr
Broken: H-C in CSC(C)=O 400, Br-Br in BrBr (bromine) 192
Formed: H-Br in Br (hydrogen bromide) 365, C-Br in CC(=O)SCBr 260
ΔH = 592 - 625 = -33 kJ/mol